## Computed effects of one substituent (isolated molecules, 298.15 K, ±0.02 eV)

### Addition of hydrogen cyanide to the carbonyl group with C#N

{"substituent": "methoxycarbonyl", "molecule": "CCC(=O)CC(=O)OC", "product": "CCC(O)(C#N)CC(=O)OC", "reaction_enthalpy_ev": -0.623}
{"substituent": "amino", "molecule": "CCC(=O)CN", "product": "CCC(O)(C#N)CN", "reaction_enthalpy_ev": -0.616}
{"substituent": "carboxy", "molecule": "CCC(=O)CC(=O)O", "product": "CCC(O)(C#N)CC(=O)O", "reaction_enthalpy_ev": -0.588}
{"substituent": "mercapto", "molecule": "CCC(=O)CS", "product": "CCC(O)(C#N)CS", "reaction_enthalpy_ev": -0.580}
{"substituent": "vinyl", "molecule": "C=CCC(=O)CC", "product": "C=CCC(O)(C#N)CC", "reaction_enthalpy_ev": -0.558}
{"substituent": "chloro", "molecule": "CCC(=O)CCl", "product": "CCC(O)(C#N)CCl", "reaction_enthalpy_ev": -0.550}
{"substituent": "bromo", "molecule": "CCC(=O)CBr", "product": "CCC(O)(C#N)CBr", "reaction_enthalpy_ev": -0.547}
{"substituent": "carbamoyl", "molecule": "CCC(=O)CC(N)=O", "product": "CCC(O)(C#N)CC(N)=O", "reaction_enthalpy_ev": -0.544}
{"substituent": "nitro", "molecule": "CCC(=O)C[N+](=O)[O-]", "product": "CCC(O)(C#N)C[N+](=O)[O-]", "reaction_enthalpy_ev": -0.527}
{"substituent": "acetoxy", "molecule": "CCC(=O)COC(C)=O", "product": "CCC(O)(C#N)COC(C)=O", "reaction_enthalpy_ev": -0.517}
{"substituent": "4-nitrophenyl", "molecule": "CCC(=O)Cc1ccc([N+](=O)[O-])cc1", "product": "CCC(O)(C#N)Cc1ccc([N+](=O)[O-])cc1", "reaction_enthalpy_ev": -0.516}
{"substituent": "tert-butyl", "molecule": "CCC(=O)CC(C)(C)C", "product": "CCC(O)(C#N)CC(C)(C)C", "reaction_enthalpy_ev": -0.349}

### Bond dissociation enthalpy

{"substituent": "amino", "molecule": "CC(=O)Nc1cccc(CN)c1", "product": "CC(=O)Nc1cccc([CH]N)c1 + [H]", "bond_dissociation_enthalpy_ev": 3.513}
{"substituent": "4-aminophenyl", "molecule": "CC(=O)Nc1cccc(Cc2ccc(N)cc2)c1", "product": "CC(=O)Nc1cccc([CH]c2ccc(N)cc2)c1 + [H]", "bond_dissociation_enthalpy_ev": 3.581}
{"substituent": "phenyl", "molecule": "CC(=O)Nc1cccc(Cc2ccccc2)c1", "product": "CC(=O)Nc1cccc([CH]c2ccccc2)c1 + [H]", "bond_dissociation_enthalpy_ev": 3.610}
{"substituent": "trifluoromethoxy", "molecule": "CC(=O)Nc1cccc(COC(F)(F)F)c1", "product": "CC(=O)Nc1cccc([CH]OC(F)(F)F)c1 + [H]", "bond_dissociation_enthalpy_ev": 3.769}
{"substituent": "methyl", "molecule": "CCc1cccc(NC(C)=O)c1", "product": "C[CH]c1cccc(NC(C)=O)c1 + [H]", "bond_dissociation_enthalpy_ev": 3.788}
{"substituent": "ethyl", "molecule": "CCCc1cccc(NC(C)=O)c1", "product": "CC[CH]c1cccc(NC(C)=O)c1 + [H]", "bond_dissociation_enthalpy_ev": 3.817}
{"substituent": "allyl", "molecule": "C=CCCc1cccc(NC(C)=O)c1", "product": "C=CC[CH]c1cccc(NC(C)=O)c1 + [H]", "bond_dissociation_enthalpy_ev": 3.825}
{"substituent": "H", "molecule": "CC(=O)Nc1cccc(C)c1", "product": "[CH2]c1cccc(NC(C)=O)c1 + [H]", "bond_dissociation_enthalpy_ev": 3.891}
{"substituent": "trifluoromethyl", "molecule": "CC(=O)Nc1cccc(CC(F)(F)F)c1", "product": "CC(=O)Nc1cccc([CH]C(F)(F)F)c1 + [H]", "bond_dissociation_enthalpy_ev": 3.977}

{"substituent": "amino", "molecule": "CSc1ccc2ccc(N)nc2c1", "product": "CSc1[c]c2nc(N)ccc2cc1 + [H]", "bond_dissociation_enthalpy_ev": 4.958}
{"substituent": "methylthio", "molecule": "CSc1ccc2ccc(SC)nc2c1", "product": "CSc1[c]c2nc(SC)ccc2cc1 + [H]", "bond_dissociation_enthalpy_ev": 4.961}
{"substituent": "acetamido", "molecule": "CSc1ccc2ccc(NC(C)=O)nc2c1", "product": "CSc1[c]c2nc(NC(C)=O)ccc2cc1 + [H]", "bond_dissociation_enthalpy_ev": 4.961}
{"substituent": "isopropyl", "molecule": "CSc1ccc2ccc(C(C)C)nc2c1", "product": "CSc1[c]c2nc(C(C)C)ccc2cc1 + [H]", "bond_dissociation_enthalpy_ev": 4.963}
{"substituent": "ethyl", "molecule": "CCc1ccc2ccc(SC)cc2n1", "product": "CCc1ccc2ccc(SC)[c]c2n1 + [H]", "bond_dissociation_enthalpy_ev": 4.964}
{"substituent": "methyl", "molecule": "CSc1ccc2ccc(C)nc2c1", "product": "CSc1[c]c2nc(C)ccc2cc1 + [H]", "bond_dissociation_enthalpy_ev": 4.964}
{"substituent": "vinyl", "molecule": "C=Cc1ccc2ccc(SC)cc2n1", "product": "C=Cc1ccc2ccc(SC)[c]c2n1 + [H]", "bond_dissociation_enthalpy_ev": 4.965}
{"substituent": "mercapto", "molecule": "CSc1ccc2ccc(S)nc2c1", "product": "CSc1[c]c2nc(S)ccc2cc1 + [H]", "bond_dissociation_enthalpy_ev": 4.969}
{"substituent": "fluoro", "molecule": "CSc1ccc2ccc(F)nc2c1", "product": "CSc1[c]c2nc(F)ccc2cc1 + [H]", "bond_dissociation_enthalpy_ev": 4.977}
{"substituent": "bromo", "molecule": "CSc1ccc2ccc(Br)nc2c1", "product": "CSc1[c]c2nc(Br)ccc2cc1 + [H]", "bond_dissociation_enthalpy_ev": 4.980}
{"substituent": "cyano", "molecule": "CSc1ccc2ccc(C#N)nc2c1", "product": "CSc1[c]c2nc(C#N)ccc2cc1 + [H]", "bond_dissociation_enthalpy_ev": 4.988}
{"substituent": "nitro", "molecule": "CSc1ccc2ccc([N+](=O)[O-])nc2c1", "product": "CSc1[c]c2nc([N+](=O)[O-])ccc2cc1 + [H]", "bond_dissociation_enthalpy_ev": 4.994}